Geometry, calculated (isolated molecules, Å, at the energy minimum):

**O=C(O)CCOC(=O)OCS, C5H8O5S**

Rotational constants (GHz): 2.166, 0.368, 0.333

19
O=C(O)CCOC(=O)OCS C5H8O5S
O -1.3654 -2.3908 2.5457
C -1.2957 -1.1897 2.5151
O -1.4371 -0.4206 3.6106
C -1.0504 -0.3659 1.2853
C -0.8596 -1.2515 0.0727
O -0.7432 -0.4526 -1.1164
C 0.4512 0.0968 -1.3043
O 1.4094 -0.0157 -0.5826
O 0.4107 0.7959 -2.4396
C 1.6249 1.4860 -2.7441
S 1.8869 2.9753 -1.7740
H -1.5901 -1.0235 4.3492
H -1.8986 0.3046 1.1436
H -0.1715 0.2554 1.4533
H -1.7287 -1.8775 -0.0971
H 0.0205 -1.8790 0.1797
H 2.4678 0.8131 -2.6290
H 1.5171 1.7956 -3.7772
H 2.3515 2.3442 -0.6910

**C=C[C@@H](NC(C)=O)c1ccccc1, C11H13NO**

Rotational constants (GHz): 1.101, 0.587, 0.446

26
C=C[C@@H](NC(C)=O)c1ccccc1 C11H13NO
C 0.0108 2.9293 -1.3727
C -0.5423 1.7215 -1.4577
C 0.0690 0.4374 -0.9731
N 1.2836 0.6745 -0.2135
C 2.3461 -0.1741 -0.2923
C 3.4668 0.0991 0.6798
O 2.4032 -1.0843 -1.1008
C -0.9088 -0.4067 -0.1764
C -0.8309 -1.7973 -0.2520
C -1.6801 -2.5903 0.5110
C -2.6124 -2.0011 1.3590
C -2.6938 -0.6155 1.4393
C -1.8454 0.1780 0.6742
H -0.4961 3.7975 -1.7673
H 0.9866 3.0786 -0.9321
H -1.5154 1.6103 -1.9216
H 0.3841 -0.1481 -1.8383
H 1.2243 1.2869 0.5814
H 3.2957 0.9792 1.2959
H 3.5839 -0.7715 1.3213
H 4.3883 0.2254 0.1176
H -0.0925 -2.2484 -0.9016
H -1.6149 -3.6671 0.4426
H -3.2744 -2.6177 1.9500
H -3.4191 -0.1523 2.0934
H -1.9163 1.2566 0.7336